One bond to hydrogen stretched or pressed, calculated positions (Å) and forces (eV/Å, ±0.009). Atoms in the order of the SMILES, hydrogens last

molecule	bond	relaxed length (Å)	length (Å)	force on H, away from its neighbour (eV/Å)	energy above the relaxed shape (eV)
C#CC/C=C\OCC(=C)c1ccc(F)cc1	C15–H28	1.079	0.993	3.978	0.159
C=CC[C@@H](Cl)CC(F)(F)F	C1–H11	1.081	0.952	6.671	0.379
CC(C)[C@@H]1C[C@@H]1c1ccco1	C8–H23	1.075	0.989	4.076	0.163
CC(C)(C)C=C=CCC1CCC1	C3–H16	1.091	1.418	-4.419	0.980
CC(=O)C/C=C(\c1ccncc1)C1CC1	C1–H16	1.091	1.201	-2.630	0.159
COC/C=C/C=C\C=C\O	C1–H12	1.086	1.411	-4.580	1.012

## C#CC/C=C\OCC(=C)c1ccc(F)cc1

atom x y z Fx Fy Fz
C1 1.016 -4.852 -0.048 -0.004 0.013 -0.002
C2 0.774 -3.691 0.172 0.001 -0.005 0.005
C3 0.501 -2.279 0.445 -0.003 -0.015 0.001
C4 1.756 -1.487 0.673 0.008 -0.008 0.011
C5 2.161 -0.501 -0.122 0.011 0.033 -0.019
O6 1.502 -0.180 -1.275 0.003 -0.007 0.013
C7 1.454 1.219 -1.524 -0.011 0.023 -0.028
C8 0.646 1.956 -0.488 -0.001 -0.008 -0.012
C9 1.124 3.083 0.053 0.012 -0.023 -0.012
C10 -0.668 1.389 -0.119 0.000 0.011 0.021
C11 -1.437 0.681 -1.047 0.047 0.015 -0.045
C12 -2.677 0.159 -0.705 -0.055 -0.033 0.008
C13 -3.137 0.340 0.585 0.071 0.030 -0.064
F14 -4.333 -0.167 0.926 0.006 0.001 0.014
C15 -2.400 1.016 1.542 1.298 -0.413 -3.580
C16 -1.164 1.532 1.180 0.035 -0.009 -0.094
H17 1.223 -5.872 -0.251 0.004 -0.009 0.004
H18 -0.140 -2.212 1.327 -0.002 0.002 0.003
H19 -0.053 -1.847 -0.387 -0.006 0.002 -0.010
H20 2.376 -1.738 1.521 -0.004 -0.003 0.003
H21 3.054 0.081 0.083 -0.004 -0.010 -0.004
H22 1.007 1.317 -2.513 0.011 -0.006 0.020
H23 2.465 1.635 -1.565 -0.003 -0.005 0.001
H24 2.108 3.448 -0.206 0.001 0.002 -0.001
H25 0.540 3.672 0.745 -0.007 0.018 0.017
H26 -1.068 0.531 -2.053 -0.012 0.003 0.031
H27 -3.281 -0.385 -1.417 0.013 0.009 -0.004
H28 -2.756 1.110 2.464 -1.405 0.386 3.702
H29 -0.562 2.035 1.924 0.000 0.003 0.019

## C=CC[C@@H](Cl)CC(F)(F)F

atom x y z Fx Fy Fz
C1 -2.235 -1.096 0.106 2.793 5.750 -0.714
C2 -1.368 -0.647 1.011 0.077 0.148 -0.016
C3 -0.684 0.682 0.923 0.007 -0.024 0.065
C4 0.836 0.589 0.810 -0.026 0.011 0.012
Cl5 1.503 -0.132 2.317 0.010 -0.009 0.005
C6 1.353 -0.244 -0.355 0.011 -0.007 -0.008
C7 1.128 0.391 -1.704 0.005 0.008 0.018
F8 1.593 1.649 -1.745 -0.007 -0.012 -0.002
F9 1.762 -0.297 -2.657 0.000 -0.003 -0.006
F10 -0.164 0.442 -2.051 0.007 0.006 -0.004
H11 -2.654 -1.945 0.202 -2.934 -5.952 0.688
H12 -2.495 -0.509 -0.766 0.066 0.074 0.027
H13 -1.125 -1.260 1.871 -0.012 -0.003 -0.008
H14 -1.056 1.234 0.061 -0.007 0.006 -0.022
H15 -0.907 1.275 1.813 0.009 -0.008 -0.021
H16 1.261 1.588 0.768 0.009 0.012 -0.004
H17 2.427 -0.379 -0.253 -0.002 0.007 -0.004
H18 0.881 -1.225 -0.365 -0.003 -0.002 -0.005

## CC(C)[C@@H]1C[C@@H]1c1ccco1

atom x y z Fx Fy Fz
C1 -1.268 -1.685 0.649 0.018 -0.008 -0.010
C2 0.068 -1.385 -0.021 0.003 -0.029 0.023
C3 0.839 -2.669 -0.306 0.002 0.005 0.027
C4 -0.141 -0.606 -1.294 0.007 0.028 -0.019
C5 0.958 0.250 -1.847 -0.033 -0.012 -0.011
C6 -0.272 0.904 -1.277 -0.004 -0.008 -0.005
C7 -0.162 1.653 -0.022 -0.031 0.053 0.091
C8 0.879 2.206 0.655 -3.818 0.001 1.137
C9 0.328 2.795 1.840 -0.022 -0.019 -0.030
C10 -1.004 2.561 1.788 0.017 0.009 0.022
O11 -1.324 1.864 0.665 -0.024 -0.019 -0.033
H12 -1.811 -0.766 0.865 -0.010 0.009 0.006
H13 -1.888 -2.303 -0.004 0.001 0.005 0.005
H14 -1.122 -2.228 1.583 -0.004 0.000 -0.001
H15 0.664 -0.766 0.657 -0.004 -0.004 -0.009
H16 0.274 -3.310 -0.985 -0.003 -0.005 -0.001
H17 1.802 -2.456 -0.769 0.005 0.002 -0.005
H18 1.017 -3.230 0.613 -0.008 0.009 -0.021
H19 -0.770 -1.103 -2.024 0.005 0.004 0.008
H20 1.104 0.298 -2.915 0.005 -0.001 -0.005
H21 1.861 0.317 -1.258 0.023 0.002 0.011
H22 -0.972 1.320 -1.989 -0.003 0.001 -0.001
H23 1.825 2.202 0.368 3.904 -0.011 -1.172
H24 0.853 3.324 2.616 -0.009 -0.003 -0.008
H25 -1.822 2.812 2.437 -0.015 -0.003 -0.004

## CC(C)(C)C=C=CCC1CCC1

atom x y z Fx Fy Fz
C1 1.882 -0.695 1.899 -0.003 -0.022 0.019
C2 1.174 0.660 1.963 0.030 -0.188 0.371
C3 2.021 1.634 2.785 0.397 -1.318 3.175
C4 -0.194 0.495 2.610 -0.033 -0.014 0.021
C5 1.056 1.196 0.552 0.090 0.109 0.028
C6 -0.064 1.466 -0.068 -0.018 0.022 0.025
C7 -1.192 1.706 -0.689 0.009 -0.030 -0.014
C8 -1.948 0.683 -1.498 -0.028 0.012 0.015
C9 -1.278 -0.669 -1.571 0.005 -0.020 0.014
C10 0.011 -0.828 -2.409 0.003 -0.011 -0.002
C11 -0.506 -2.213 -2.856 0.005 0.007 0.006
C12 -1.926 -1.759 -2.453 -0.010 -0.027 0.022
H13 1.296 -1.410 1.321 -0.016 -0.005 -0.025
H14 2.862 -0.601 1.431 0.015 0.003 -0.006
H15 2.024 -1.097 2.904 -0.008 0.027 -0.018
H16 2.216 1.133 4.097 -0.586 1.592 -4.081
H17 1.531 2.605 2.855 0.014 -0.076 0.292
H18 3.001 1.779 2.328 0.085 -0.111 0.262
H19 -0.081 0.118 3.628 0.020 0.012 -0.019
H20 -0.724 1.447 2.653 0.002 -0.009 -0.001
H21 -0.810 -0.210 2.051 -0.002 0.013 -0.025
H22 1.994 1.358 0.026 0.000 -0.015 -0.014
H23 -1.619 2.700 -0.622 0.003 0.010 -0.003
H24 -2.088 1.069 -2.514 0.003 0.002 0.002
H25 -2.953 0.575 -1.076 0.013 0.002 -0.005
H26 -1.108 -1.057 -0.563 -0.002 0.004 -0.013
H27 0.965 -0.775 -1.890 0.003 -0.002 -0.002
H28 0.016 -0.120 -3.238 -0.001 0.007 -0.006
H29 -0.340 -2.513 -3.888 -0.004 0.003 0.009
H30 -0.143 -3.000 -2.195 -0.002 0.001 -0.009
H31 -2.450 -1.308 -3.297 0.005 -0.001 -0.002
H32 -2.582 -2.483 -1.972 0.010 0.020 -0.017

## CC(=O)C/C=C(\c1ccncc1)C1CC1

atom x y z Fx Fy Fz
C1 -2.184 -2.351 -2.336 0.000 1.959 -1.265
C2 -1.226 -2.167 -1.188 -0.019 0.135 -0.050
O3 -0.167 -2.750 -1.135 0.011 -0.029 -0.012
C4 -1.662 -1.179 -0.117 -0.006 -0.021 -0.006
C5 -0.639 -0.955 0.948 -0.011 -0.019 -0.010
C6 0.173 0.105 1.028 0.004 0.005 0.020
C7 0.156 1.187 0.013 0.012 0.017 -0.002
C8 -0.111 2.511 0.361 -0.007 0.005 0.006
C9 -0.098 3.487 -0.626 0.000 0.013 0.013
N10 0.172 3.245 -1.912 -0.005 -0.007 -0.004
C11 0.441 1.979 -2.237 0.001 0.010 0.000
C12 0.447 0.929 -1.325 0.003 -0.031 -0.022
C13 1.185 0.271 2.108 0.002 -0.020 -0.021
C14 1.784 -0.908 2.812 -0.014 -0.022 -0.008
C15 2.612 -0.127 1.829 -0.002 0.008 0.009
H16 -2.191 -1.350 -2.999 0.013 -2.189 1.458
H17 -3.200 -2.505 -1.974 -0.001 0.082 -0.057
H18 -1.870 -3.188 -2.951 0.006 0.063 -0.072
H19 -1.935 -0.249 -0.619 0.001 0.004 0.000
H20 -2.586 -1.572 0.317 -0.002 0.008 0.004
H21 -0.554 -1.723 1.707 0.004 0.001 0.006
H22 -0.341 2.779 1.383 0.004 -0.002 -0.014
H23 -0.315 4.517 -0.374 0.000 -0.003 0.001
H24 0.668 1.794 -3.279 0.001 -0.002 0.003
H25 0.690 -0.075 -1.648 -0.004 0.009 0.007
H26 1.071 1.171 2.698 -0.003 0.021 0.010
H27 1.466 -1.894 2.509 0.003 0.007 0.003
H28 2.007 -0.803 3.862 0.003 0.004 0.010
H29 2.808 -0.593 0.876 0.003 -0.004 -0.010
H30 3.400 0.507 2.207 0.006 0.002 0.000

## COC/C=C/C=C\C=C\O

atom x y z Fx Fy Fz
C1 -0.939 -1.855 2.903 -0.636 -0.894 3.499
O2 0.185 -2.641 2.573 -0.234 0.048 0.373
C3 0.580 -2.473 1.223 -0.030 0.085 -0.075
C4 1.159 -1.121 0.954 -0.015 0.002 -0.013
C5 0.664 -0.266 0.046 0.001 0.000 0.002
C6 1.234 1.039 -0.222 0.006 0.002 0.007
C7 0.775 1.930 -1.125 0.010 0.026 -0.009
C8 -0.362 1.762 -2.003 0.001 0.011 0.000
C9 -0.731 2.724 -2.861 -0.016 0.013 -0.022
O10 -1.775 2.671 -3.725 0.036 0.018 0.022
H11 -0.731 -0.787 2.799 -0.026 -0.053 0.304
H12 -1.263 -2.139 4.247 1.021 0.947 -4.363
H13 -1.793 -2.108 2.266 -0.075 -0.109 0.262
H14 1.323 -3.249 1.045 -0.006 -0.017 0.022
H15 -0.272 -2.652 0.555 -0.006 -0.007 -0.016
H16 2.025 -0.840 1.545 0.007 0.000 0.004
H17 -0.209 -0.572 -0.520 0.004 -0.002 0.000
H18 2.104 1.310 0.363 -0.004 -0.005 0.000
H19 1.303 2.874 -1.215 -0.013 -0.023 0.003
H20 -0.931 0.840 -1.971 -0.008 -0.008 -0.001
H21 -0.202 3.664 -2.938 -0.004 -0.008 0.000
H22 -2.219 1.825 -3.627 -0.014 -0.022 -0.001